Conformers (computed, isolated molecules, atoms numbered as in the SMILES, hydrogens last, ±0.1 kcal/mol)

**Cl[C@@H]1CC[C@H](CN[C@H]2CCSC[C@@H]3NCCC[C@H]3C2)CC1**

conformer	shape	ΔE (kcal/mol)
1	C4-C5-C6-N7 -177°; C5-C6-N7-C8 -62°; C6-N7-C8-C9 177°	0.00
2	C4-C5-C6-N7 174°; C5-C6-N7-C8 -115°; C6-N7-C8-C9 70°	0.05
3	C4-C5-C6-N7 -68°; C5-C6-N7-C8 164°; C6-N7-C8-C9 72°	0.07
4	C4-C5-C6-N7 178°; C5-C6-N7-C8 106°; C6-N7-C8-C9 74°	0.53
5	C4-C5-C6-N7 176°; C5-C6-N7-C8 -77°; C6-N7-C8-C9 107°	0.60

**Cl[C@@H]1CC[C@H](CN[C@H]2CCSC[C@@H]3NCCC[C@@H]3C2)CC1**

conformer	shape	ΔE (kcal/mol)
1	C4-C5-C6-N7 -178°; C5-C6-N7-C8 -53°; C6-N7-C8-C9 168°; Cl1 on C2 axial; C6 on C5 equatorial; C12 on C13 equatorial; C19 on C18 axial	0.00
2	C4-C5-C6-N7 179°; C5-C6-N7-C8 106°; C6-N7-C8-C9 69°; Cl1 on C2 axial; C6 on C5 equatorial; C12 on C13 equatorial; C19 on C18 axial	2.15
3	C4-C5-C6-N7 -61°; C5-C6-N7-C8 -178°; C6-N7-C8-C9 167°; Cl1 on C2 axial; C6 on C5 equatorial; C12 on C13 equatorial; C19 on C18 axial	2.43
4	C4-C5-C6-N7 -69°; C5-C6-N7-C8 -94°; C6-N7-C8-C9 162°; Cl1 on C2 equatorial; C6 on C5 axial; C12 on C13 equatorial; C19 on C18 axial	6.45

**Cl[C@H]1CC[C@]2(C#C[C@@H]3SCC[C@H]4CCCC[C@H]43)CCCN[C@@H]2NC1**

conformer	shape	ΔE (kcal/mol)
1	differs in other angles	0.00
2	differs in other angles	1.63
3	differs in other angles	2.75
4	differs in other angles	3.68
5	differs in other angles	4.43

**Cl[C@H]1CC[C@@]2(C#C[C@H]3SCC[C@H]4CCCC[C@@H]43)CCCN[C@H]2NC1**

conformer	shape	ΔE (kcal/mol)
1	C4 on C5 axial; C6 on C5 equatorial; N23 on C22 equatorial; C7 on C8 equatorial; C13 on C12 equatorial; C16 on C17 equatorial; C11 on C12 equatorial; C8 on C17 equatorial	0.00
2	differs in other angles	7.45